Geometry, computed (gas phase, Å, at the energy minimum)

C[S@@](=O)[P@@H]CS(C)(=O)=O, C3H9O3PS2:

18
C3H9O3PS2
H 1.82 -0.61 1.90
S -0.25 0.33 2.22
P 0.67 -1.47 -0.08
H -0.86 -1.30 -2.64
H -2.02 1.73 1.77
C -1.11 1.52 1.23
C 1.11 -0.19 1.19
O 0.30 1.08 -1.64
H -0.49 2.40 1.14
H -0.71 -1.21 -0.15
H 0.22 -0.71 -3.92
H 0.65 -2.19 -3.02
H 1.54 0.71 0.74
H -1.32 1.10 0.25
S 1.08 -0.18 -1.79
O -1.11 -0.81 2.41
C 0.17 -1.21 -2.96
O 0.31 1.00 3.35

Rotational constants (GHz): 2.144, 0.584, 0.535

C[S@@](=O)[P@H]C[Si](C)(C)C, C5H15OPSSi:

24
C5H15OPSSi
H -2.06 -0.86 -0.37
H 1.29 -2.42 -2.25
C 1.66 1.59 1.60
C 0.35 -0.32 -0.35
H 0.62 -1.18 0.27
O -0.14 -3.31 0.01
H 1.53 2.44 2.27
H 2.02 0.75 2.19
H 2.43 1.85 0.87
H 0.18 2.86 -1.05
H -0.67 3.50 0.36
H -1.50 2.40 -0.75
C 0.45 -3.04 -2.54
H -2.22 0.57 1.61
S -0.82 -2.97 -1.27
P -1.08 -0.79 -1.39
H -0.96 -0.19 2.57
Si 0.04 1.17 0.76
C -0.54 2.61 -0.26
H 0.03 -2.72 -3.49
H -1.32 1.52 2.79
H 0.77 -4.08 -2.60
C -1.23 0.72 2.05
H 1.19 -0.10 -1.02

Rotational constants (GHz): 1.780, 0.486, 0.467